Calculated proton affinities (gas phase, 298.15 K, from a machine-learned potential, ±1.8 kJ/mol)

**CCCCC#N**

| ion formed | atom | proton affinity (kJ/mol) |
| --- | --- | --- |
| CCCCC#[NH+] | N | 801 |

**CCCCC(=O)O**

| ion formed | atom | proton affinity (kJ/mol) |
| --- | --- | --- |
| CCCCC(O)=[OH+] | O | 808 |

**CCCCCC(=O)O**

| ion formed | atom | proton affinity (kJ/mol) |
| --- | --- | --- |
| CCCCCC(O)=[OH+] | O | 811 |

**CCCCCN**

| ion formed | atom | proton affinity (kJ/mol) |
| --- | --- | --- |
| CCCCC[NH3+] | N | 924 |